Enthalpies of isomers (computed, gas phase, 298.15 K)

C10H14OS (±2 kJ/mol):

isomer	enthalpy above the lowest of these (kJ/mol)
O[C@@H]1CC[C@@H](c2cccs2)CC1	0.0
OC[C@H]1CC[C@H](c2cccs2)C1	33.5
CS[C@H]1CC[C@H](c2ccco2)C1	68.6
CS[C@@H]1C=C[C@H](CC(C)=O)C=C1	86.0
OCC[C@H]1CC[C@@H]1c1cccs1	100.3
COC[C@H]1CC[C@@H]1c1cccs1	144.1
C[S@](=O)[C@@H]1C=C[C@H](C2CC2)C=C1	236.7
C#CC[C@H]1C=CCC[C@@H]1[S@](C)=O	271.4

C9H13NO2 (±0.9 kJ/mol):

isomer	enthalpy above the lowest of these (kJ/mol)
C#C[C@H]1CCC[C@@H](OC(C)=O)N1	0.0
C#C[C@H]1CCC[C@H](OC(C)=O)N1	16.3

C7H9BrO (±1.7 kJ/mol):

isomer	enthalpy above the lowest of these (kJ/mol)
CC#C[C@H](Br)CC(C)=O	0.0
BrC1=CCC[C@H]1[C@H]1CO1	12.0
C#C[C@H]1CCC[C@H](Br)O1	28.8
C=C/C=C/O[C@H](Br)C=C	45.0
C=CO[C@H](C=C)/C=C\Br	67.7

C4H5ClO (±1.2 kJ/mol):

isomer	enthalpy above the lowest of these (kJ/mol)
C/C(C=O)=C\Cl	0.0
CCC(Cl)=C=O	48.6
O=C[C@H]1C[C@@H]1Cl	49.1

C8H11NO2 (±0.9 kJ/mol):

isomer	enthalpy above the lowest of these (kJ/mol)
CO[C@H]1CCC(=O)[C@H](C#N)C1	0.0
CO[C@H]1CCC(=O)[C@@H](C#N)C1	3.0

C5H7BrOS (±0.8 kJ/mol):

isomer	enthalpy above the lowest of these (kJ/mol)
C#C[C@H](Br)C[S@](C)=O	0.0
C#C[C@H](Br)C[S@@](C)=O	0.5

C8H13F3OS (±1 kJ/mol):

isomer	enthalpy above the lowest of these (kJ/mol)
CC(C)[C@]1(O)[C@H](C(F)(F)F)[C@@]1(C)S	0.0
CC(C)[C@]1(O)[C@@H](C(F)(F)F)[C@@]1(C)S	3.7
CC(C)[C@]1(O)[C@@H](C(F)(F)F)[C@]1(C)S	6.3
CC(C)[C@]1(O)[C@H](C(F)(F)F)[C@]1(C)S	6.7

C10H10O3 (±1 kJ/mol):

isomer	enthalpy above the lowest of these (kJ/mol)
O=C(O)C/C(O)=C/c1ccccc1	0.0
O=C(O)C/C(O)=C\c1ccccc1	9.3